## Vibrations, computed (gas phase, harmonic)

### Nc1ccc([C@@H](NCCl)C(=O)O)cc1, C9H11ClN2O2

Harmonic vibrations (cm^-1): 30, 38, 55, 71, 82, 156, 168, 208, 292, 299, 330, 370, 398, 411, 417, 497, 514, 554, 589, 607, 619, 638, 655, 712, 730, 754, 829, 832, 846, 882, 919, 957, 972, 980, 1034, 1089, 1110, 1144, 1162, 1197, 1214, 1235, 1246, 1304, 1310, 1311, 1327, 1355, 1369, 1409, 1474, 1501, 1521, 1559, 1635, 1657, 1675, 1821, 3024, 3129, 3172, 3173, 3188, 3193, 3204, 3562, 3572, 3676, 3773
Zero-point energy: 124.0 kcal/mol
Entropy at 298.15 K (vibrations below 60 cm^-1 counted as 60): 491.6 J/(mol K)
Rotational constants (GHz): 1.111, 0.310, 0.286

### Nc1ccc([C@@H](N[N+](=O)[O-])C(=O)O)cc1, C8H9N3O4

Harmonic vibrations (cm^-1): 33, 54, 67, 83, 95, 126, 170, 225, 247, 305, 311, 362, 398, 417, 420, 501, 524, 568, 580, 602, 628, 645, 698, 716, 740, 774, 796, 832, 835, 849, 894, 937, 962, 981, 1033, 1035, 1091, 1146, 1153, 1183, 1203, 1224, 1280, 1315, 1317, 1350, 1363, 1376, 1413, 1448, 1477, 1562, 1633, 1658, 1661, 1676, 1820, 3129, 3170, 3175, 3186, 3192, 3571, 3577, 3683, 3769
Zero-point energy: 113.3 kcal/mol
Entropy at 298.15 K (vibrations below 60 cm^-1 counted as 60): 489.1 J/(mol K)
Rotational constants (GHz): 1.244, 0.328, 0.306

### Nc1ccc([C@@H](N[SiH3])C(=O)O)cc1, C8H12N2O2Si

Harmonic vibrations (cm^-1): 20, 40, 55, 76, 109, 129, 161, 202, 279, 287, 324, 343, 370, 398, 415, 441, 507, 556, 591, 621, 639, 652, 708, 716, 726, 748, 823, 829, 842, 868, 892, 937, 942, 965, 974, 982, 1004, 1032, 1091, 1143, 1164, 1180, 1195, 1236, 1266, 1295, 1309, 1354, 1362, 1376, 1450, 1474, 1556, 1636, 1656, 1674, 1811, 2220, 2243, 2264, 3034, 3168, 3172, 3184, 3189, 3569, 3590, 3672, 3771
Zero-point energy: 120.8 kcal/mol
Entropy at 298.15 K (vibrations below 60 cm^-1 counted as 60): 490.5 J/(mol K)
Rotational constants (GHz): 0.947, 0.474, 0.374